## Enthalpies of isomers, computed (isolated molecules, 298.15 K)

### C10H11NO2 (±0.2 kcal/mol)

isomer	ΔH relative to the lowest isomer listed (kcal/mol)
COCC(=O)/N=C\c1ccccc1	3.3
COCC(=O)/N=C/c1ccccc1	0.0

### C10H8N2O (±0.6 kcal/mol)

isomer	ΔH relative to the lowest isomer listed (kcal/mol)
c1ccc(/N=N/c2ccco2)cc1	61.4
N#Cc1ccc(C/N=C/C=O)cc1	43.5
N#Cc1ccc(C(=C=O)CN)cc1	41.2
N#Cc1ccc(C[C@@H](O)C#N)cc1	30.1
O=Cc1cc(-c2ccccc2)[nH]n1	28.5
COc1ccc2c(C#N)c[nH]c2c1	25.8
CC(=O)/N=C/c1ccc(C#N)cc1	25.0
O=C(c1cccnc1)c1cc[nH]c1	23.9
N#Cc1cc2cccc(CO)c2[nH]1	19.0
O=c1cc(-c2ccncc2)cc[nH]1	13.0
Oc1ncc(-c2ccccc2)cn1	8.9
NC(=O)c1cncc2ccccc12	0.0

### C10H10BrNO3 (±0.7 kcal/mol)

isomer	ΔH relative to the lowest isomer listed (kcal/mol)
CC(=O)C[C@@H](Br)c1ccc([N+](=O)[O-])cc1	75.9
COC(=O)[C@@H](Br)NC(=O)c1ccccc1	4.5
COC(=O)CNC(=O)c1cccc(Br)c1	4.4
CC(=O)Oc1cccc(C(=O)NCBr)c1	1.8
COC(=O)c1cccc(C(=O)NCBr)c1	1.6
CC(=O)O[C@@H](Br)NC(=O)c1ccccc1	0.0

### C11H11NO2S (±0.7 kcal/mol)

isomer	ΔH relative to the lowest isomer listed (kcal/mol)
C#CCCSCc1ccc([N+](=O)[O-])cc1	114.6
C=C(C)C(=S)Cc1ccc([N+](=O)[O-])cc1	93.3
C#Cc1cccc(S(=O)(=O)NCC=C)c1	74.5
c1cc2nocc2cc1O[C@@H]1CCSC1	57.7
CS(=O)(=O)[C@@H]1C[C@H]1c1ccc(C#N)cc1	40.8
CSc1cccc2cc(OC(C)=O)[nH]c12	4.3
N#Cc1ccc(CSCCC(=O)O)cc1	3.0
COC(=O)c1cccc2cc(SC)[nH]c12	0.0